Calculated enthalpies of homolysis (gas phase, 298.15 K, from a machine-learned potential, ±2 kJ/mol)

CSC(Br)CCOc1ccccc1:

| bond | radicals formed | enthalpy of homolysis (kJ/mol) |
| --- | --- | --- |
| C-S | methyl radical ([CH3]) + [S]C(Br)CCOc1ccccc1 | 318 |
| C-S | C[S] + Br[CH]CCOc1ccccc1 | 303 |
| C-Br | CS[CH]CCOc1ccccc1 + bromine atom ([Br]) | 271 |
| C-C | CS[CH]Br + [CH2]COc1ccccc1 | 357 |
| C-C | [CH2]C(Br)SC + [CH2]Oc1ccccc1 | 364 |
| C-O | [CH2]CC(Br)SC + phenoxy radical ([O]c1ccccc1) | 286 |
| C-O | CSC(Br)CC[O] + phenyl radical ([c]1ccccc1) | 427 |
| C-H | [CH2]SC(Br)CCOc1ccccc1 + hydrogen atom ([H]) | 399 |
| C-H | CS[C](Br)CCOc1ccccc1 + hydrogen atom ([H]) | 390 |
| C-H | CSC(Br)[CH]COc1ccccc1 + hydrogen atom ([H]) | 413 |
| C-H | CSC(Br)C[CH]Oc1ccccc1 + hydrogen atom ([H]) | 406 |
| C-H | CSC(Br)CCOc1[c]cccc1 + hydrogen atom ([H]) | 471 |
| C-H | CSC(Br)CCOc1c[c]ccc1 + hydrogen atom ([H]) | 471 |
| C-H | CSC(Br)CCOc1cc[c]cc1 + hydrogen atom ([H]) | 476 |

O=C1NC(=O)C(CCl)C1Br:

| bond | radicals formed | enthalpy of homolysis (kJ/mol) |
| --- | --- | --- |
| C-C | O=C1[CH]C(Br)C(=O)N1 + [CH2]Cl | 344 |
| C-Cl | [CH2]C1C(=O)NC(=O)C1Br + chlorine atom ([Cl]) | 355 |
| C-Br | O=C1[CH]C(CCl)C(=O)N1 + bromine atom ([Br]) | 259 |
| N-H | O=C1[N]C(=O)C(CCl)C1Br + hydrogen atom ([H]) | 516 |
| C-H | O=C1NC(=O)C(Br)[C]1CCl + hydrogen atom ([H]) | 381 |
| C-H | O=C1NC(=O)C([CH]Cl)C1Br + hydrogen atom ([H]) | 414 |
| C-H | O=C1NC(=O)C(CCl)[C]1Br + hydrogen atom ([H]) | 380 |

CC(C)(C)CC(=O)c1cccc(CO)c1:

| bond | radicals formed | enthalpy of homolysis (kJ/mol) |
| --- | --- | --- |
| C-C | methyl radical ([CH3]) + C[C](C)CC(=O)c1cccc(CO)c1 | 359 |
| C-C | tert-butyl radical (C[C](C)C) + [CH2]C(=O)c1cccc(CO)c1 | 336 |
| C-C | [CH2]C(C)(C)C + O=[C]c1cccc(CO)c1 | 350 |
| C-C | CC(C)(C)C[C]=O + OCc1c[c]ccc1 | 404 |
| C-C | CC(C)(C)CC(=O)c1c[c]ccc1 + [CH2]O | 415 |
| C-O | [CH2]c1cccc(C(=O)CC(C)(C)C)c1 + hydroxyl radical ([OH]) | 341 |
| C-H | [CH2]C(C)(C)CC(=O)c1cccc(CO)c1 + hydrogen atom ([H]) | 428 |
| C-H | CC(C)(C)[CH]C(=O)c1cccc(CO)c1 + hydrogen atom ([H]) | 386 |
| C-H | CC(C)(C)CC(=O)c1[c]ccc(CO)c1 + hydrogen atom ([H]) | 467 |
| C-H | CC(C)(C)CC(=O)c1c[c]cc(CO)c1 + hydrogen atom ([H]) | 471 |
| C-H | CC(C)(C)CC(=O)c1cc[c]c(CO)c1 + hydrogen atom ([H]) | 472 |
| C-H | CC(C)(C)CC(=O)c1cccc([CH]O)c1 + hydrogen atom ([H]) | 348 |
| O-H | CC(C)(C)CC(=O)c1cccc(C[O])c1 + hydrogen atom ([H]) | 439 |
| C-H | CC(C)(C)CC(=O)c1[c]c(CO)ccc1 + hydrogen atom ([H]) | 468 |

CC(=O)CS(=O)(=O)NCS:

| bond | radicals formed | enthalpy of homolysis (kJ/mol) |
| --- | --- | --- |
| C-C | methyl radical ([CH3]) + O=[C]CS(=O)(=O)NCS | 361 |
| C-C | acetyl radical (C[C]=O) + [CH2]S(=O)(=O)NCS | 352 |
| C-S | [CH2]C(C)=O + O=[S](=O)NCS | 285 |
| N-S | CC(=O)C[S](=O)=O + [NH]CS | 315 |
| C-N | CC(=O)CS([NH])(=O)=O + [CH2]S | 353 |
| C-S | [CH2]NS(=O)(=O)CC(C)=O + sulfanyl radical ([SH]) | 290 |
| C-H | [CH2]C(=O)CS(=O)(=O)NCS + hydrogen atom ([H]) | 402 |
| C-H | CC(=O)[CH]S(=O)(=O)NCS + hydrogen atom ([H]) | 409 |
| N-H | CC(=O)CS(=O)(=O)[N]CS + hydrogen atom ([H]) | 427 |
| C-H | CC(=O)CS(=O)(=O)N[CH]S + hydrogen atom ([H]) | 380 |
| S-H | CC(=O)CS(=O)(=O)NC[S] + hydrogen atom ([H]) | 368 |

CP(C)C(CCC(=O)O)C(=O)O:

| bond | radicals formed | enthalpy of homolysis (kJ/mol) |
| --- | --- | --- |
| C-P | methyl radical ([CH3]) + C[P]C(CCC(=O)O)C(=O)O | 312 |
| C-P | C[P]C + O=C(O)[CH]CCC(=O)O | 277 |
| C-C | CP(C)[CH]C(=O)O + [CH2]CC(=O)O | 330 |
| C-C | [CH2]C(C(=O)O)P(C)C + [CH2]C(=O)O | 355 |
| C-C | [CH2]CC(C(=O)O)P(C)C + O=[C]O | 392 |
| C-O | CP(C)C(CC[C]=O)C(=O)O + hydroxyl radical ([OH]) | 460 |
| C-C | CP(C)[CH]CCC(=O)O + O=[C]O | 370 |
| C-O | CP(C)C([C]=O)CCC(=O)O + hydroxyl radical ([OH]) | 453 |
| C-H | [CH2]P(C)C(CCC(=O)O)C(=O)O + hydrogen atom ([H]) | 419 |
| C-H | CP(C)[C](CCC(=O)O)C(=O)O + hydrogen atom ([H]) | 374 |
| C-H | CP(C)C([CH]CC(=O)O)C(=O)O + hydrogen atom ([H]) | 417 |
| C-H | CP(C)C(C[CH]C(=O)O)C(=O)O + hydrogen atom ([H]) | 392 |
| O-H | CP(C)C(CCC([O])=O)C(=O)O + hydrogen atom ([H]) | 461 |
| O-H | CP(C)C(CCC(=O)O)C([O])=O + hydrogen atom ([H]) | 452 |

CS(=O)CC(O)CO:

| bond | radicals formed | enthalpy of homolysis (kJ/mol) |
| --- | --- | --- |
| C-S | methyl radical ([CH3]) + O=[S]CC(O)CO | 235 |
| C-S | C[S]=O + [CH2]C(O)CO | 242 |
| C-C | [CH2]S(C)=O + O[CH]CO | 376 |
| C-O | CS(=O)C[CH]CO + hydroxyl radical ([OH]) | 393 |
| C-C | CS(=O)C[CH]O + [CH2]O | 346 |
| C-O | [CH2]C(O)CS(C)=O + hydroxyl radical ([OH]) | 407 |
| C-H | [CH2]S(=O)CC(O)CO + hydrogen atom ([H]) | 421 |
| C-H | CS(=O)[CH]C(O)CO + hydrogen atom ([H]) | 417 |
| C-H | CS(=O)C[C](O)CO + hydrogen atom ([H]) | 377 |
| O-H | CS(=O)CC([O])CO + hydrogen atom ([H]) | 453 |
| C-H | CS(=O)CC(O)[CH]O + hydrogen atom ([H]) | 400 |
| O-H | CS(=O)CC(O)C[O] + hydrogen atom ([H]) | 448 |

NCC=CF:

| bond | radicals formed | enthalpy of homolysis (kJ/mol) |
| --- | --- | --- |
| C-N | amino radical ([NH2]) + [CH2]C=CF | 295 |
| C-C | [CH2]N + [CH]=CF | 405 |
| C-F | [CH]=CCN + fluorine atom ([F]) | 518 |
| N-H | [NH]CC=CF + hydrogen atom ([H]) | 420 |
| C-H | N[CH]C=CF + hydrogen atom ([H]) | 323 |
| C-H | NC[C]=CF + hydrogen atom ([H]) | 467 |
| C-H | NCC=[C]F + hydrogen atom ([H]) | 471 |

O=C(O)C1COC(c2ccccc2)C1:

| bond | radicals formed | enthalpy of homolysis (kJ/mol) |
| --- | --- | --- |
| C-O | O=[C]C1COC(c2ccccc2)C1 + hydroxyl radical ([OH]) | 457 |
| C-C | O=[C]O + [CH]1COC(c2ccccc2)C1 | 376 |
| C-C | O=C(O)C1C[CH]OC1 + phenyl radical ([c]1ccccc1) | 412 |
| O-H | [O]C(=O)C1COC(c2ccccc2)C1 + hydrogen atom ([H]) | 459 |
| C-H | O=C(O)[C]1COC(c2ccccc2)C1 + hydrogen atom ([H]) | 377 |
| C-H | O=C(O)C1[CH]OC(c2ccccc2)C1 + hydrogen atom ([H]) | 388 |
| C-H | O=C(O)C1CO[C](c2ccccc2)C1 + hydrogen atom ([H]) | 340 |
| C-H | O=C(O)C1COC(c2[c]cccc2)C1 + hydrogen atom ([H]) | 470 |
| C-H | O=C(O)C1COC(c2c[c]ccc2)C1 + hydrogen atom ([H]) | 470 |
| C-H | O=C(O)C1COC(c2cc[c]cc2)C1 + hydrogen atom ([H]) | 472 |
| C-H | O=C(O)C1[CH]C(c2ccccc2)OC1 + hydrogen atom ([H]) | 413 |